Geometry, calculated (gas phase, Å, at the energy minimum):

28
C13H13NO
C -0.513 -1.604 0.786
C -1.829 -1.162 0.692
C -0.045 1.669 -2.118
H 2.147 2.972 1.983
H -3.885 -1.784 0.669
H -0.623 -0.280 -1.414
H 1.520 1.415 2.540
C -0.007 0.577 -1.166
H -1.259 0.679 -3.537
H 0.491 2.575 -1.870
N -2.650 -3.418 0.824
C 0.664 -0.676 0.841
H -2.061 -0.110 0.610
C -1.381 -3.830 0.915
H -1.235 -4.899 0.996
C 2.647 1.998 -0.381
H 0.717 -3.349 1.016
H 0.420 2.608 1.856
H 3.335 2.770 -0.063
O 1.585 -0.937 1.594
H 2.811 1.545 -1.349
C -0.290 -2.972 0.915
C -0.726 1.582 -3.269
H -0.760 2.406 -3.965
C 1.647 1.603 0.412
C 0.711 0.537 -0.020
C 1.424 2.186 1.777
C -2.853 -2.103 0.726

Structure: C=C/C=C(\C(=C)C)C(=O)c1ccncc1

22
C9H12O
H -2.406 0.447 1.036
C -0.325 0.619 1.432
H 2.183 -1.343 -1.437
O 0.270 1.453 2.076
H 1.650 -2.778 1.623
H 0.524 0.211 -1.895
H -1.993 0.554 2.768
C -0.715 2.521 -2.353
H -0.920 2.432 -0.270
C 0.266 0.016 0.183
H 1.893 -2.911 -0.682
H -1.215 3.473 -2.447
C 1.438 -1.955 -0.928
H 0.622 -2.130 -1.630
C 0.121 0.659 -0.994
H -0.345 2.058 -3.258
H 0.832 -1.341 2.440
H -1.721 -0.952 1.841
C 1.145 -1.828 1.526
C -1.701 0.137 1.809
C -0.551 1.934 -1.160
C 0.948 -1.275 0.318

Structure: C=C/C=C(/C(=C)C)C(C)=O